**Vibrations, computed (gas phase, harmonic)**

COc1cc(SC)c(C[C@H]2CN[C@@](Br)(CO)C2)c2nccnc12, C16H20BrN3O2S

Vibrational wavenumbers, cm⁻¹: 20, 23, 29, 49, 73, 83, 91, 94, 114, 124, 140, 142, 162, 170, 191, 206, 228, 232, 252, 267, 292, 309, 321, 357, 371, 388, 416, 439, 449, 457, 511, 518, 535, 545, 603, 609, 629, 650, 664, 692, 717, 722, 746, 829, 839, 859, 867, 878, 884, 900, 923, 940, 982, 988, 988, 994, 1019, 1043, 1053, 1067, 1072, 1096, 1108, 1135, 1154, 1168, 1182, 1187, 1199, 1210, 1220, 1227, 1247, 1265, 1282, 1308, 1323, 1337, 1338, 1352, 1361, 1366, 1375, 1396, 1421, 1423, 1425, 1440, 1472, 1475, 1478, 1484, 1489, 1491, 1494, 1507, 1515, 1517, 1535, 1563, 1601, 1613, 1634, 3022, 3023, 3036, 3042, 3044, 3060, 3083, 3092, 3099, 3101, 3118, 3137, 3145, 3146, 3163, 3164, 3181, 3216, 3622, 3717
Zero-point energy: 911 kJ/mol
Entropy at 298.15 K (vibrations below 60 cm^-1 counted as 60): 669.3 J/(mol K)
Rotational constants (GHz): 0.293, 0.125, 0.108

COc1cc(SC)ccc1O, C8H10O2S

Vibrational wavenumbers, cm⁻¹: 32, 83, 121, 160, 197, 226, 247, 273, 300, 352, 357, 408, 437, 459, 538, 564, 602, 657, 727, 750, 802, 819, 849, 900, 937, 976, 990, 1076, 1112, 1152, 1184, 1209, 1236, 1267, 1291, 1308, 1358, 1411, 1449, 1476, 1485, 1496, 1505, 1518, 1550, 1643, 1665, 3030, 3045, 3101, 3134, 3149, 3162, 3200, 3202, 3222, 3793
Zero-point energy: 438 kJ/mol
Entropy at 298.15 K (vibrations below 60 cm^-1 counted as 60): 434.1 J/(mol K)
Rotational constants (GHz): 1.739, 0.600, 0.449